Computed conformers (isolated molecules, atoms numbered as in the SMILES, hydrogens last, ±0.1 kcal/mol)

C[C@H]1CC[C@H]2C[C@@H](O)NCC[C@H]2[C@@H]1/C=N/O:

conformer: shape | relative energy (kcal/mol)
- 1: C6-C7-O8-H29 164°; C12-C13-C14-N15 119°; C14-N15-O16-H38 -180°; C1 on C2 equatorial; C6 on C5 axial; C11 on C12 equatorial; C14 on C13 equatorial | 0.00
- 2: C6-C7-O8-H29 75°; C12-C13-C14-N15 116°; C14-N15-O16-H38 180°; C1 on C2 equatorial; C6 on C5 axial; C11 on C12 equatorial; C14 on C13 equatorial | 0.70
- 3: C6-C7-O8-H29 76°; C12-C13-C14-N15 -34°; C14-N15-O16-H38 -179°; C1 on C2 equatorial; C6 on C5 axial; C11 on C12 equatorial; C14 on C13 equatorial | 2.37
- 4: C6-C7-O8-H29 75°; C12-C13-C14-N15 -94°; C14-N15-O16-H38 179°; C1 on C2 equatorial; C6 on C5 axial; C11 on C12 equatorial; C14 on C13 equatorial | 2.42

C[C@H]1CC[C@H]2C[C@@H](O)NCC[C@@H]2[C@H]1/C=N\O:

- 1: C6-C7-O8-H29 -168°; C12-C13-C14-N15 -147°; C14-N15-O16-H38 178°; C1 on C2 axial; C6 on C5 equatorial; C11 on C12 equatorial; C14 on C13 equatorial | 0.00
- 2: C6-C7-O8-H29 52°; C12-C13-C14-N15 -147°; C14-N15-O16-H38 178°; C1 on C2 axial; C6 on C5 equatorial; C11 on C12 equatorial; C14 on C13 equatorial | 0.09
- 3: C6-C7-O8-H29 -55°; C12-C13-C14-N15 -148°; C14-N15-O16-H38 178°; C1 on C2 axial; C6 on C5 equatorial; C11 on C12 equatorial; C14 on C13 equatorial | 0.38
- 4: C6-C7-O8-H29 75°; C12-C13-C14-N15 -150°; C14-N15-O16-H38 179°; C1 on C2 axial; C6 on C5 equatorial; C11 on C12 equatorial; C14 on C13 equatorial | 1.52
- 5: C6-C7-O8-H29 76°; C12-C13-C14-N15 -148°; C14-N15-O16-H38 178°; C1 on C2 axial; C6 on C5 equatorial; C11 on C12 equatorial; C14 on C13 equatorial | 1.53

NC(=O)[C@]12CC[C@H](N)C[C@H]1CC[C@H]2COc1ccncn1:

- 1: H22-N1-C2-O3 -10°; N1-C2-C4-C5 175°; C6-C7-N8-H29 177°; C12-C13-C14-O15 172°; C13-C14-O15-C16 74°; C2 on C4 axial; C13 on C4 equatorial; N8 on C7 equatorial; C11 on C10 axial | 0.00
- 2: H22-N1-C2-O3 160°; N1-C2-C4-C5 -56°; C6-C7-N8-H29 -177°; C12-C13-C14-O15 -176°; C13-C14-O15-C16 -180°; C2 on C4 axial; C13 on C4 equatorial; N8 on C7 equatorial; C11 on C10 axial | 0.29
- 3: H22-N1-C2-O3 -164°; N1-C2-C4-C5 172°; C6-C7-N8-H29 -60°; C12-C13-C14-O15 -180°; C13-C14-O15-C16 -169°; C2 on C4 axial; C13 on C4 equatorial; N8 on C7 equatorial; C11 on C10 axial | 0.83
- 4: H22-N1-C2-O3 -175°; N1-C2-C4-C5 146°; C6-C7-N8-H29 -62°; C12-C13-C14-O15 -65°; C13-C14-O15-C16 179°; C2 on C4 axial; C13 on C4 equatorial; N8 on C7 equatorial; C11 on C10 axial | 1.16
- 5: H22-N1-C2-O3 -1°; N1-C2-C4-C5 -28°; C6-C7-N8-H29 178°; C12-C13-C14-O15 -61°; C13-C14-O15-C16 -81°; C2 on C4 axial; C13 on C4 equatorial; N8 on C7 equatorial; C11 on C10 axial | 1.53